Computed positions (Å) and forces (kcal/mol/Å, ±0.2), one bond to hydrogen stretched or pressed. Atoms in the order of the SMILES, hydrogens last

molecule	bond	relaxed length (Å)	length (Å)	force on H, away from its neighbour (kcal/mol/Å)	energy above the relaxed shape (kcal/mol)
Fc1ccc(C[C@H](F)S)cc1	C3–H12	1.080	1.403	-111.9	24.3
C[C@H](CCN)OC(=O)CCCl	C1–H14	1.088	0.957	148.9	8.6
CSCOCC(N)=O	N7–H16	1.002	0.882	194.8	10.3
O=C(CB(O)O)OCC(F)F	C3–H12	1.096	1.007	83.7	3.4
CC(C)c1ccc([SiH3])[nH]1	N9–H22	1.004	1.305	-132.9	27.1
CC(=O)N/C=C\C(=O)OCOC(F)(F)F	C10–H23	1.087	1.305	-93.2	12.4

Fc1ccc(C[C@H](F)S)cc1

atom x y z Fx Fy Fz
F1 -0.142 -3.773 1.101 -1.1 0.8 -0.4
C2 -0.112 -2.449 0.876 5.8 -8.6 3.1
C3 1.075 -1.767 1.061 80.7 -44.9 28.7
C4 1.092 -0.396 0.823 7.4 -2.0 2.3
C5 -0.055 0.281 0.412 -1.8 -1.8 -0.1
C6 -0.011 1.757 0.135 0.6 0.6 -0.6
C7 -0.068 2.119 -1.344 -0.1 -0.9 0.0
F8 -1.328 1.791 -1.828 0.1 0.1 0.0
S9 1.214 1.383 -2.363 -0.2 0.1 0.4
C10 -1.236 -0.445 0.240 -0.6 -0.1 0.0
C11 -1.273 -1.815 0.470 1.2 2.8 -0.3
H12 2.222 -2.459 1.479 -92.1 54.1 -33.4
H13 2.014 0.154 0.959 -0.5 0.1 -0.2
H14 0.902 2.187 0.545 0.1 0.0 0.1
H15 -0.857 2.257 0.611 -0.2 -0.2 0.1
H16 0.049 3.194 -1.473 0.1 0.3 0.1
H17 1.086 0.145 -1.868 0.1 0.1 -0.2
H18 -2.132 0.064 -0.084 0.1 0.0 0.1
H19 -2.178 -2.387 0.339 0.2 -0.5 0.2

C[C@H](CCN)OC(=O)CCCl

atom x y z Fx Fy Fz
C1 0.054 2.396 1.568 110.1 -83.0 -32.0
C2 -0.421 1.200 0.776 3.1 -1.1 -0.4
C3 -1.393 0.335 1.554 -0.1 0.3 -0.3
C4 -1.951 -0.845 0.773 0.1 -0.6 0.3
N5 -2.717 -0.387 -0.382 -0.4 0.0 0.2
O6 0.767 0.415 0.474 -0.3 -0.5 -0.9
C7 0.882 -0.102 -0.749 0.3 0.0 1.3
O8 0.073 0.027 -1.638 -0.8 0.2 -0.8
C9 2.166 -0.879 -0.886 0.3 0.0 0.5
C10 2.311 -1.447 -2.278 -0.1 -0.2 -0.7
Cl11 3.844 -2.352 -2.411 -0.1 0.0 0.1
H12 0.771 2.979 0.994 1.7 -1.6 -0.3
H13 0.527 2.074 2.494 1.9 -1.3 -0.8
H14 -0.691 2.956 1.785 -116.0 87.1 33.7
H15 -0.862 1.513 -0.169 0.0 0.0 0.1
H16 -0.889 -0.020 2.457 0.0 -0.2 0.2
H17 -2.227 0.969 1.860 -0.1 0.2 0.2
H18 -1.134 -1.529 0.509 -0.1 0.3 0.0
H19 -2.621 -1.401 1.429 0.1 0.2 -0.2
H20 -2.087 -0.151 -1.138 0.3 0.1 -0.2
H21 -3.312 -1.130 -0.722 0.0 0.0 0.0
H22 3.000 -0.221 -0.643 0.0 0.1 0.0
H23 2.171 -1.673 -0.139 0.0 0.1 0.0
H24 1.509 -2.136 -2.516 0.0 0.0 0.1
H25 2.333 -0.664 -3.029 0.1 0.0 0.0

CSCOCC(N)=O

atom x y z Fx Fy Fz
C1 0.676 -1.902 -1.772 0.5 -0.4 0.5
S2 1.865 -0.613 -1.357 0.2 -0.3 0.0
C3 0.721 0.777 -1.266 0.1 -0.1 0.2
O4 -0.234 0.687 -0.239 -1.1 -0.2 0.7
C5 0.316 0.846 1.055 0.2 -0.2 -0.6
C6 -0.750 0.676 2.116 -0.1 0.1 3.8
N7 -1.964 0.291 1.663 32.2 13.7 188.1
O8 -0.486 0.866 3.287 0.2 -0.1 -1.3
H9 1.228 -2.837 -1.834 -0.2 0.3 -0.1
H10 0.206 -1.699 -2.731 -0.1 0.2 -0.4
H11 -0.078 -1.985 -0.994 -0.3 0.0 0.1
H12 0.160 0.842 -2.195 -0.1 0.0 0.1
H13 1.342 1.669 -1.149 0.1 0.3 -0.2
H14 0.749 1.842 1.173 0.2 0.2 0.1
H15 1.097 0.106 1.241 0.0 0.1 0.1
H16 -2.112 0.231 0.796 -33.9 -13.8 -191.3
H17 -2.715 0.209 2.323 1.9 0.2 0.1

O=C(CB(O)O)OCC(F)F

atom x y z Fx Fy Fz
O1 0.179 -0.957 -0.697 0.1 -0.2 -0.6
C2 0.123 0.038 -0.005 0.1 -1.0 2.0
C3 1.210 1.054 0.120 6.1 -46.7 62.8
B4 2.671 0.431 0.074 -0.8 -1.8 1.3
O5 2.934 -0.771 -0.490 0.1 0.5 0.0
O6 3.677 1.175 0.602 0.9 0.2 -0.1
O7 -0.957 0.339 0.733 -0.4 0.0 0.1
C8 -2.023 -0.611 0.685 0.4 0.3 -0.5
C9 -2.837 -0.453 -0.577 -0.1 0.4 0.5
F10 -3.396 0.781 -0.612 0.1 -0.1 0.0
F11 -3.845 -1.359 -0.532 -0.2 -0.2 -0.1
H12 1.131 1.653 -0.686 -6.3 49.9 -66.9
H13 1.049 1.685 0.989 0.2 -1.2 1.4
H14 2.120 -1.182 -0.811 0.0 0.1 0.1
H15 4.528 0.743 0.499 -0.4 0.3 0.0
H16 -1.635 -1.625 0.736 0.0 -0.1 0.0
H17 -2.656 -0.393 1.539 -0.1 0.0 0.2
H18 -2.270 -0.601 -1.492 0.1 -0.1 -0.2

CC(C)c1ccc([SiH3])[nH]1

atom x y z Fx Fy Fz
C1 0.801 -1.830 -1.608 0.1 -0.6 0.3
C2 -0.544 -1.333 -1.080 -0.5 0.2 -0.2
C3 -1.116 -2.308 -0.051 -0.5 0.2 -0.3
C4 -0.443 0.055 -0.530 3.1 -7.9 1.4
C5 -1.051 1.225 -0.930 0.8 2.3 1.7
C6 -0.607 2.257 -0.066 -1.5 -1.2 -2.2
C7 0.266 1.706 0.853 5.8 -1.7 6.5
Si8 1.208 2.457 2.249 -0.6 -0.2 -0.8
N9 0.345 0.360 0.543 67.8 -77.9 59.5
H10 1.527 -1.922 -0.799 -0.1 0.2 -0.1
H11 1.209 -1.145 -2.348 0.2 0.2 -0.3
H12 0.693 -2.814 -2.065 0.0 0.0 -0.1
H13 -1.241 -1.273 -1.919 0.2 -0.1 0.2
H14 -2.083 -1.969 0.316 0.2 0.0 -0.1
H15 -1.237 -3.299 -0.487 0.0 -0.3 -0.2
H16 -0.447 -2.405 0.806 0.2 0.0 0.4
H17 -1.737 1.317 -1.754 -0.2 -0.4 -0.4
H18 -0.894 3.295 -0.106 0.3 -0.2 0.3
H19 0.314 3.070 3.250 0.1 0.1 0.2
H20 2.153 3.491 1.786 0.1 0.0 0.1
H21 1.974 1.368 2.896 0.0 -0.2 0.0
H22 1.085 -0.497 1.191 -75.3 87.5 -65.9

CC(=O)N/C=C\C(=O)OCOC(F)(F)F

atom x y z Fx Fy Fz
C1 -0.711 2.006 3.533 0.4 -0.6 0.0
C2 -1.616 0.940 2.979 -0.9 -0.4 0.5
O3 -2.589 0.510 3.557 1.1 0.4 -0.6
N4 -1.256 0.494 1.716 -0.3 0.0 0.5
C5 -1.979 -0.454 1.051 0.1 -0.1 -0.5
C6 -1.674 -0.931 -0.174 0.1 -0.3 -0.1
C7 -0.513 -0.461 -0.903 0.3 1.8 2.5
O8 0.276 0.385 -0.534 -1.4 -1.1 1.0
O9 -0.393 -1.084 -2.111 5.9 4.4 -2.7
C10 0.738 -0.739 -2.850 16.8 76.3 9.7
O11 1.812 -1.541 -2.360 -3.8 5.0 0.2
C12 3.036 -1.034 -2.566 1.7 2.0 -2.0
F13 3.259 -0.778 -3.864 0.0 -0.4 1.0
F14 3.239 0.110 -1.913 0.7 -0.9 0.3
F15 3.925 -1.915 -2.154 -0.4 -0.1 0.2
H16 -0.934 2.953 3.043 0.0 0.2 0.0
H17 0.336 1.768 3.350 -0.4 0.2 0.1
H18 -0.893 2.104 4.597 -0.1 0.1 -0.1
H19 -0.436 0.856 1.247 0.1 0.0 0.0
H20 -2.841 -0.809 1.597 0.1 0.1 0.0
H21 -2.293 -1.687 -0.627 0.0 0.1 0.0
H22 0.527 -1.010 -3.878 1.0 3.4 0.2
H23 1.027 0.526 -2.713 -21.0 -90.2 -10.1